**Effects of one substituent (calculated, isolated molecules, 298.15 K, ±0.5 kcal/mol)**

**Bond dissociation enthalpy**

substituent,molecule,product,bond dissociation enthalpy (kcal/mol)
vinyl,C=CCNC(=O)C(N)NC(C)=O,C=C[CH]NC(=O)C(N)NC(C)=O + [H],79.3
ethynyl,C#CCNC(=O)C(N)NC(C)=O,C#C[CH]NC(=O)C(N)NC(C)=O + [H],82.1
cyano,CC(=O)NC(N)C(=O)NCC#N,CC(=O)NC(N)C(=O)N[CH]C#N + [H],85.0
phenyl,CC(=O)NC(N)C(=O)NCc1ccccc1,CC(=O)NC(N)C(=O)N[CH]c1ccccc1 + [H],85.1
carbamoyl,CC(=O)NC(N)C(=O)NCC(N)=O,CC(=O)NC(N)C(=O)N[CH]C(N)=O + [H],85.7
mercapto,CC(=O)NC(N)C(=O)NCS,CC(=O)NC(N)C(=O)N[CH]S + [H],92.0
dimethylamino,CC(=O)NC(N)C(=O)NCN(C)C,CC(=O)NC(N)C(=O)N[CH]N(C)C + [H],92.4
H,CNC(=O)C(N)NC(C)=O,[CH2]NC(=O)C(N)NC(C)=O + [H],93.6
methylsulfonyl,CC(=O)NC(N)C(=O)NCS(C)(=O)=O,CC(=O)NC(N)C(=O)N[CH]S(C)(=O)=O + [H],93.8
tert-butyl,CC(=O)NC(N)C(=O)NCC(C)(C)C,CC(=O)NC(N)C(=O)N[CH]C(C)(C)C + [H],94.4
chloro,CC(=O)NC(N)C(=O)NCCl,CC(=O)NC(N)C(=O)N[CH]Cl + [H],95.0
acetoxy,CC(=O)NC(N)C(=O)NCOC(C)=O,CC(=O)NC(N)C(=O)N[CH]OC(C)=O + [H],98.0

substituent,molecule,product,bond dissociation enthalpy (kcal/mol)
nitro,CC(O)C(=O)OC[N+](=O)[O-],C[CH]C(=O)OC[N+](=O)[O-] + [OH],88.2
cyano,CC(O)C(=O)OCC#N,C[CH]C(=O)OCC#N + [OH],88.2
methylsulfonyl,CC(O)C(=O)OCS(C)(=O)=O,C[CH]C(=O)OCS(C)(=O)=O + [OH],88.4
trifluoromethyl,CC(O)C(=O)OCC(F)(F)F,C[CH]C(=O)OCC(F)(F)F + [OH],88.7
formyl,CC(O)C(=O)OCC=O,C[CH]C(=O)OCC=O + [OH],89.4
methoxy,COCOC(=O)C(C)O,C[CH]C(=O)OCOC + [OH],89.5
acetyl,CC(=O)COC(=O)C(C)O,C[CH]C(=O)OCC(C)=O + [OH],89.6
ethyl,CCCOC(=O)C(C)O,C[CH]C(=O)OCCC + [OH],89.8
tert-butyl,CC(O)C(=O)OCC(C)(C)C,C[CH]C(=O)OCC(C)(C)C + [OH],89.8
acetoxy,CC(=O)OCOC(=O)C(C)O,C[CH]C(=O)OCOC(C)=O + [OH],90.1
carboxy,CC(O)C(=O)OCC(=O)O,C[CH]C(=O)OCC(=O)O + [OH],90.2
dimethylamino,CC(O)C(=O)OCN(C)C,C[CH]C(=O)OCN(C)C + [OH],90.5

**Proton affinity**

substituent,molecule,product,proton affinity (kcal/mol)
methylsulfonyl,CS(=O)(=O)c1ccncc1CN,CS(=O)(=O)c1cc[nH+]cc1CN,219.5
formyl,NCc1cnccc1C=O,NCc1c[nH+]ccc1C=O,222.8
carbamoyl,NCc1cnccc1C(N)=O,NCc1c[nH+]ccc1C(N)=O,223.2
acetyl,CC(=O)c1ccncc1CN,CC(=O)c1cc[nH+]cc1CN,225.1
methoxycarbonyl,COC(=O)c1ccncc1CN,COC(=O)c1cc[nH+]cc1CN,226.3
vinyl,C=Cc1ccncc1CN,C=Cc1cc[nH+]cc1CN,231.4
methyl,Cc1ccncc1CN,Cc1cc[nH+]cc1CN,232.0
isopropyl,CC(C)c1ccncc1CN,CC(C)c1cc[nH+]cc1CN,233.0
tert-butyl,CC(C)(C)c1ccncc1CN,CC(C)(C)c1cc[nH+]cc1CN,233.7
methylthio,CSc1ccncc1CN,CSc1cc[nH+]cc1CN,234.5
amino,NCc1cnccc1N,NCc1c[nH+]ccc1N,239.1
dimethylamino,CN(C)c1ccncc1CN,CN(C)c1cc[nH+]cc1CN,240.3